# Computed bond strengths of NN1CCCC1=O (gas phase, 298.15 K, from a machine-learned potential, ±1.8 kJ/mol)

bond: radicals formed, bond dissociation enthalpy (kJ/mol)
C-H: NN1C[CH]CC1=O + [H] (hydrogen atom), 412.4
C-H: NN1CC[CH]C1=O + [H] (hydrogen atom), 396.8
C-H: NN1[CH]CCC1=O + [H] (hydrogen atom), 391.4
N-H: [NH]N1CCCC1=O + [H] (hydrogen atom), 344.6
N-N: [NH2] (amino radical) + O=C1CCC[N]1, 318.1